**Conformers, calculated (isolated molecules, atoms numbered as in the SMILES, hydrogens last, from a machine-learned potential, ±0.4 kJ/mol)**

**OB(O)[C@H](c1ccccc1)[C@H]1CO1**

conformer,shape,ΔE (kJ/mol)
1,H14-O1-B2-O3 -178°; O1-B2-O3-H15 -3°; O1-B2-C4-C5 94°; B2-C4-C5-C6 -90°; B2-C4-C11-C12 -37°; hydrogen bond O1-H···O13 1.90 Å,0.00
2,H14-O1-B2-O3 179°; O1-B2-O3-H15 -178°; O1-B2-C4-C5 168°; B2-C4-C5-C6 -60°; B2-C4-C11-C12 -128°; hydrogen bond O1-H···O13 2.02 Å,9.72
3,H14-O1-B2-O3 -180°; O1-B2-O3-H15 -176°; O1-B2-C4-C5 101°; B2-C4-C5-C6 -80°; B2-C4-C11-C12 -39°; hydrogen bond O1-H···O13 1.87 Å,12.03
4,H14-O1-B2-O3 -175°; O1-B2-O3-H15 -1°; O1-B2-C4-C5 -49°; B2-C4-C5-C6 118°; B2-C4-C11-C12 -151°,19.29

**OB(O)[C@H](c1ccccc1)[C@@H]1CO1**

conformer,shape,ΔE (kJ/mol)
1,H14-O1-B2-O3 178°; O1-B2-O3-H15 1°; O1-B2-C4-C5 158°; B2-C4-C5-C6 -62°; B2-C4-C11-C12 37°; hydrogen bond O1-H···O13 1.88 Å,0.00
2,H14-O1-B2-O3 -178°; O1-B2-O3-H15 176°; O1-B2-C4-C5 -17°; B2-C4-C5-C6 -74°; B2-C4-C11-C12 31°; hydrogen bond O3-H···O13 1.94 Å,2.01
3,H14-O1-B2-O3 178°; O1-B2-O3-H15 -1°; O1-B2-C4-C5 -119°; B2-C4-C5-C6 -63°; B2-C4-C11-C12 36°,14.15
4,H14-O1-B2-O3 -1°; O1-B2-O3-H15 2°; O1-B2-C4-C5 61°; B2-C4-C5-C6 118°; B2-C4-C11-C12 41°,24.79
5,H14-O1-B2-O3 2°; O1-B2-O3-H15 -3°; O1-B2-C4-C5 89°; B2-C4-C5-C6 -61°; B2-C4-C11-C12 -91°,25.28